# Calculated electron affinities of radicals (isolated molecules, 298.15 K, ±0.02 eV)

radical: anion | electron affinity (eV)
CC#CC=C=CB([O])O: CC#CC=C=CB([O-])O | 3.304
[CH2]C(=O)C=C=CC#CC: [CH2-]C(=O)C=C=CC#CC | 2.026
[CH2]C(=O)C=C=CC(F)(F)F: [CH2-]C(=O)C=C=CC(F)(F)F | 2.321
[CH2]C(=O)C=C=CN(C)C: [CH2-]C(=O)C=C=CN(C)C | 1.883